Calculated bonds broken and formed (gas phase, 298.15 K, bond dissociation enthalpies in kcal/mol, machine-learned potential, ±0.5 kcal/mol)

CCc1ccncc1Cl + chloromethane (CCl) → propane (CCC) + Clc1ccncc1Cl
Broken: C-C in CCc1ccncc1Cl 104.9, C-Cl in chloromethane (CCl) 83.6
Formed: C-C in propane (CCC) 89.0, C-Cl in Clc1ccncc1Cl 96.0
ΔH = 188.5 - 185.0 = 3.5 kcal/mol